**Conformers of N[C@@H]1Cc2ocnc2[C@H]1Nc1cccc(C(F)F)c1[N+](=O)[O-], computed (gas phase, atoms numbered as in the SMILES, hydrogens last, from a machine-learned potential, ±0.1 kcal/mol)**

conformer: shape | ΔE (kcal/mol)
1: H23-N1-C2-C3 -60°; C8-C9-N10-C11 -170°; C9-N10-C11-C12 -10°; C14-C15-C16-F17 6°; C15-C19-N20-O21 -37°; hydrogen bond N10-H···O22 1.95 Å | 0.00
2: H23-N1-C2-C3 67°; C8-C9-N10-C11 -74°; C9-N10-C11-C12 -2°; C14-C15-C16-F17 6°; C15-C19-N20-O21 143°; hydrogen bond N10-H···O21 1.96 Å | 0.65
3: H23-N1-C2-C3 -64°; C8-C9-N10-C11 -75°; C9-N10-C11-C12 -3°; C14-C15-C16-F17 33°; C15-C19-N20-O21 -34°; hydrogen bond N10-H···O22 1.93 Å | 1.49
4: H23-N1-C2-C3 -46°; C8-C9-N10-C11 -164°; C9-N10-C11-C12 5°; C14-C15-C16-F17 -7°; C15-C19-N20-O21 36°; hydrogen bond N10-H···O22 1.92 Å | 1.78
5: H23-N1-C2-C3 -63°; C8-C9-N10-C11 -85°; C9-N10-C11-C12 16°; C14-C15-C16-F17 -30°; C15-C19-N20-O21 28°; hydrogen bond N10-H···O22 1.87 Å | 2.40